## Bond strengths (calculated, isolated molecules, 298.15 K, some bonds left out, from a machine-learned potential, ±0.6 kcal/mol)

### C#CC(NC)OC(=O)c1conn1

bond: radicals formed | bond dissociation enthalpy (kcal/mol)
- C-O: C#C[CH]NC + [O]C(=O)c1conn1 | 76.3
- C-N: C#C[CH]OC(=O)c1conn1 + C[NH] | 76.8
- C-N: C#CC([NH])OC(=O)c1conn1 + [CH3] | 88.0
- C-H: C#C[C](NC)OC(=O)c1conn1 + [H] | 89.0
- C-H: C#CC(N[CH2])OC(=O)c1conn1 + [H] | 94.6
- N-H: C#CC([N]C)OC(=O)c1conn1 + [H] | 100.3
- C-O: C#CC([O])NC + O=[C]c1conn1 | 102.0
- C-C: C#CC(NC)O[C]=O + [c]1conn1 | 112.5
- C-C: [C]#C + CN[CH]OC(=O)c1conn1 | 118.3
- C-H: [C]#CC(NC)OC(=O)c1conn1 + [H] | 134.0

### C#CC(NC)c1ncc(N)c(C)c1Cl

- C-N: C#C[CH]c1ncc(N)c(C)c1Cl + C[NH] | 62.8
- C-H: C#C[C](NC)c1ncc(N)c(C)c1Cl + [H] | 72.9
- C-C: C#C[CH]NC + Cc1c(Cl)[c]ncc1N | 81.0
- C-N: C#CC([NH])c1ncc(N)c(C)c1Cl + [CH3] | 83.9
- N-H: C#CC(NC)c1ncc([NH])c(C)c1Cl + [H] | 90.4
- C-H: C#CC(NC)c1ncc(N)c([CH2])c1Cl + [H] | 91.3
- C-H: C#CC(N[CH2])c1ncc(N)c(C)c1Cl + [H] | 93.3
- C-Cl: C#CC(NC)c1[c]c(C)c(N)cn1 + [Cl] | 95.7
- N-H: C#CC([N]C)c1ncc(N)c(C)c1Cl + [H] | 97.1
- C-C: [C]#C + CN[CH]c1ncc(N)c(C)c1Cl | 99.4
- C-N: C#CC(NC)c1nc[c]c(C)c1Cl + [NH2] | 103.8
- C-C: C#CC(NC)c1ncc(N)[c]c1Cl + [CH3] | 106.2
- C-H: C#CC(NC)c1n[c]c(N)c(C)c1Cl + [H] | 107.3
- C-H: [C]#CC(NC)c1ncc(N)c(C)c1Cl + [H] | 132.0

### C#CC(O)C(C)(C)C[Si](C)(CN)n1cncn1

- C-C: C#C[CH]O + C[C](C)C[Si](C)(CN)n1cncn1 | 74.7
- C-N: C#CC(O)C(C)(C)C[Si]([CH2])(C)n1cncn1 + [NH2] | 82.9
- C-Si: C#CC(O)C(C)(C)C[Si](C)n1cncn1 + [CH2]N | 84.1
- C-H: C#C[C](O)C(C)(C)C[Si](C)(CN)n1cncn1 + [H] | 84.2
- C-C: C#CC(O)[C](C)C[Si](C)(CN)n1cncn1 + [CH3] | 84.3
- C-O: C#C[CH]C(C)(C)C[Si](C)(CN)n1cncn1 + [OH] | 87.2
- C-H: C#CC(O)C(C)(C)C[Si](C)([CH]N)n1cncn1 + [H] | 88.0
- C-C: C#CC(O)[C](C)C + [CH2][Si](C)(CN)n1cncn1 | 89.7
- C-Si: C#CC(O)C(C)(C)C[Si](CN)n1cncn1 + [CH3] | 93.4
- C-H: C#CC(O)C(C)(C)[CH][Si](C)(CN)n1cncn1 + [H] | 96.3
- C-Si: C#CC(O)C([CH2])(C)C + C[Si](CN)n1cncn1 | 96.5
- N-H: C#CC(O)C(C)(C)C[Si](C)(C[NH])n1cncn1 + [H] | 97.3
- C-H: C#CC(O)C(C)(C)C[Si]([CH2])(CN)n1cncn1 + [H] | 100.9
- C-H: C#CC(O)C([CH2])(C)C[Si](C)(CN)n1cncn1 + [H] | 101.6
- O-H: C#CC([O])C(C)(C)C[Si](C)(CN)n1cncn1 + [H] | 111.2
- C-H: C#CC(O)C(C)(C)C[Si](C)(CN)n1[c]ncn1 + [H] | 117.1
- N-Si: C#CC(O)C(C)(C)C[Si](C)CN + C1=NC=N[N]1 | 117.1
- C-H: C#CC(O)C(C)(C)C[Si](C)(CN)n1cn[c]n1 + [H] | 117.7
- C-C: [C]#C + CC(C)([CH]O)C[Si](C)(CN)n1cncn1 | 119.3
- C-H: [C]#CC(O)C(C)(C)C[Si](C)(CN)n1cncn1 + [H] | 133.2

### C#CC(O)C(C=CCC)c1cc(C(F)(F)F)ccc1CC

- C-C: C#C[CH]O + CCC=C[CH]c1cc(C(F)(F)F)ccc1CC | 54.5
- C-C: C#CC(O)C(C=C[CH2])c1cc(C(F)(F)F)ccc1CC + [CH3] | 76.4
- C-C: C#CC(O)C(C=CCC)c1cc(C(F)(F)F)ccc1[CH2] + [CH3] | 79.1
- C-H: C#C[C](O)C(C=CCC)c1cc(C(F)(F)F)ccc1CC + [H] | 83.1
- C-H: C#CC(O)[C](C=CCC)c1cc(C(F)(F)F)ccc1CC + [H] | 83.4
- C-O: C#C[CH]C(C=CCC)c1cc(C(F)(F)F)ccc1CC + [OH] | 83.4
- C-H: C#CC(O)C(C=C[CH]C)c1cc(C(F)(F)F)ccc1CC + [H] | 85.0
- C-H: C#CC(O)C(C=CCC)c1cc(C(F)(F)F)ccc1[CH]C + [H] | 88.5
- C-C: C#CC(O)[CH]C=CCC + CCc1[c]cc(C(F)(F)F)cc1 | 90.1
- C-C: C#CC(O)[CH]c1cc(C(F)(F)F)ccc1CC + [CH]=CCC | 90.9
- C-C: C#CC(O)C(C=CCC)c1[c]ccc(C(F)(F)F)c1 + [CH2]C | 101.5
- C-C: [CH]=CC(c1cc(C(F)(F)F)ccc1CC)C(O)C#C + [CH2]C | 101.5
- C-H: C#CC(O)C(C=CC[CH2])c1cc(C(F)(F)F)ccc1CC + [H] | 101.7
- C-H: C#CC(O)C(C=CCC)c1cc(C(F)(F)F)ccc1C[CH2] + [H] | 102.0
- C-H: C#CC(O)C([C]=CCC)c1cc(C(F)(F)F)ccc1CC + [H] | 108.0
- O-H: C#CC([O])C(C=CCC)c1cc(C(F)(F)F)ccc1CC + [H] | 108.4
- C-H: C#CC(O)C(C=[C]CC)c1cc(C(F)(F)F)ccc1CC + [H] | 108.6
- C-C: C#CC(O)C(C=CCC)c1c[c]ccc1CC + F[C](F)F | 112.3
- C-H: C#CC(O)C(C=CCC)c1[c]c(C(F)(F)F)ccc1CC + [H] | 112.4
- C-H: C#CC(O)C(C=CCC)c1cc(C(F)(F)F)c[c]c1CC + [H] | 112.8
- C-H: C#CC(O)C(C=CCC)c1cc(C(F)(F)F)[c]cc1CC + [H] | 114.5
- C-C: [C]#C + CCC=CC([CH]O)c1cc(C(F)(F)F)ccc1CC | 119.2
- C-F: C#CC(O)C(C=CCC)c1cc([C](F)F)ccc1CC + [F] | 120.7
- C-H: [C]#CC(O)C(C=CCC)c1cc(C(F)(F)F)ccc1CC + [H] | 133.8